Calculated tautomers (isolated molecules, 298.15 K, ±0.016 eV)

| tautomer A | tautomer B | ΔH (A to B) (eV) | ΔG (A to B) (eV) |
| --- | --- | --- | --- |
| C#CC(=O)CCOC | C#CC(O)=CCOC | 0.261 | 0.308 |